Distorted molecules: calculated positions (Å) and forces (eV/Å, ±0.009); atoms in the order of the SMILES, hydrogens last

C=CC/C=C/C=C/C=C\C(C)C:

Energy above the relaxed shape: 0.365 eV

| atom | x (Å) | y (Å) | z (Å) | Fx (eV/Å) | Fy (eV/Å) | Fz (eV/Å) |
| --- | --- | --- | --- | --- | --- | --- |
| C1 | -0.689 | -5.861 | -2.640 | 0.000 | -0.011 | 0.007 |
| C2 | -0.875 | -4.562 | -2.414 | 0.016 | 0.012 | -0.003 |
| C3 | 0.199 | -3.519 | -2.540 | -0.012 | -0.018 | -0.024 |
| C4 | 0.474 | -2.849 | -1.228 | 0.012 | -0.002 | 0.027 |
| C5 | 0.264 | -1.548 | -0.980 | -0.012 | -0.007 | -0.029 |
| C6 | 0.518 | -0.922 | 0.299 | 0.014 | 0.003 | 0.024 |
| C7 | 0.310 | 0.385 | 0.553 | 0.001 | 0.001 | 0.004 |
| C8 | 0.575 | 0.986 | 1.844 | -0.008 | 0.052 | -0.005 |
| C9 | 0.401 | 2.277 | 2.177 | 0.043 | -0.061 | -0.014 |
| C10 | -0.100 | 3.387 | 1.306 | 0.018 | -0.076 | 0.079 |
| C11 | 0.965 | 4.475 | 1.178 | -0.018 | 0.012 | 0.006 |
| C12 | -1.389 | 3.969 | 1.885 | 2.000 | -4.509 | 3.467 |
| H13 | -1.491 | -6.575 | -2.522 | -0.001 | 0.002 | -0.004 |
| H14 | 0.275 | -6.242 | -2.951 | 0.002 | -0.001 | -0.002 |
| H15 | -1.849 | -4.208 | -2.096 | -0.007 | 0.004 | 0.004 |
| H16 | -0.102 | -2.763 | -3.270 | -0.007 | 0.006 | 0.003 |
| H17 | 1.108 | -3.995 | -2.917 | 0.003 | 0.003 | 0.003 |
| H18 | 0.846 | -3.484 | -0.429 | -0.006 | 0.004 | -0.009 |
| H19 | -0.116 | -0.912 | -1.775 | 0.004 | 0.001 | 0.008 |
| H20 | 0.901 | -1.558 | 1.092 | -0.007 | 0.003 | -0.007 |
| H21 | -0.072 | 1.012 | -0.245 | 0.003 | -0.004 | -0.001 |
| H22 | 0.952 | 0.312 | 2.605 | 0.006 | -0.017 | 0.018 |
| H23 | 0.649 | 2.571 | 3.193 | -0.007 | 0.004 | -0.005 |
| H24 | -0.316 | 3.000 | 0.309 | -0.006 | -0.005 | -0.020 |
| H25 | 0.607 | 5.296 | 0.557 | 0.006 | 0.006 | -0.003 |
| H26 | 1.210 | 4.881 | 2.161 | 0.007 | 0.001 | 0.000 |
| H27 | 1.880 | 4.082 | 0.738 | -0.005 | 0.000 | -0.003 |
| H28 | -1.710 | 4.692 | 1.341 | -2.102 | 4.773 | -3.622 |
| H29 | -2.169 | 3.213 | 1.952 | 0.038 | -0.082 | 0.063 |
| H30 | -1.210 | 4.359 | 2.889 | 0.028 | -0.092 | 0.041 |

O=C(O)C[C@H]1CC[C@H]1O:

Energy above the relaxed shape: 5.033 eV

| atom | x (Å) | y (Å) | z (Å) | Fx (eV/Å) | Fy (eV/Å) | Fz (eV/Å) |
| --- | --- | --- | --- | --- | --- | --- |
| O1 | -1.775 | 0.620 | 1.646 | -2.939 | -10.924 | 12.106 |
| C2 | -1.474 | 1.320 | 0.895 | 0.993 | 10.498 | -13.007 |
| O3 | -2.485 | 2.208 | 0.389 | 5.998 | 0.737 | -3.289 |
| C4 | -0.210 | 1.394 | 0.040 | -0.764 | 2.107 | 1.952 |
| C5 | 0.207 | 0.193 | -0.533 | -6.632 | -7.560 | -4.874 |
| C6 | 1.497 | -0.284 | -1.054 | -0.364 | -0.313 | -2.043 |
| C7 | 1.255 | -1.732 | -0.481 | -0.333 | -1.054 | -7.182 |
| C8 | 0.116 | -1.414 | 0.338 | 1.383 | 5.868 | -3.237 |
| O9 | 0.524 | -1.163 | 1.531 | 2.919 | -0.346 | 5.099 |
| H10 | -3.246 | 2.194 | 0.843 | -4.035 | -0.594 | 2.981 |
| H11 | -0.174 | 2.188 | -0.672 | -0.242 | 0.825 | -0.033 |
| H12 | 0.522 | 1.483 | 0.769 | 1.784 | 1.472 | 1.811 |
| H13 | -0.659 | -0.049 | -1.517 | 2.161 | 0.506 | 2.520 |
| H14 | 2.178 | 0.323 | -0.593 | 2.763 | 0.773 | 1.622 |
| H15 | 1.647 | 0.000 | -2.161 | -0.197 | -1.201 | 1.459 |
| H16 | 0.957 | -2.502 | -1.411 | 0.507 | 2.103 | 2.179 |
| H17 | 2.055 | -2.215 | -0.091 | 2.353 | -1.228 | 1.771 |
| H18 | -0.725 | -1.923 | 0.292 | -4.092 | -2.405 | -0.655 |
| H19 | -0.047 | -0.592 | 1.996 | -1.262 | 0.739 | 0.822 |